Computed proton affinities (isolated molecules, 298.15 K, from a machine-learned potential, ±0.6 kcal/mol):

**CCC1CCC(C#N)C(C=O)C1**

ion formed	atom	proton affinity (kcal/mol)
CCC1CCC(C#[NH+])C(C=O)C1	N	198.0
CCC1CCC(C#N)C(C=[OH+])C1	O	189.6

**CCC1CCC(C(=O)O)CC1CO**

ion formed	atom	proton affinity (kcal/mol)
CCC1CCC(C(O)=[OH+])CC1CO	O	212.4
CCC1CCC(C(=O)O)CC1C[OH2+]	O	211.8